Calculated positions (bohr) and forces (hartree/bohr, ±0.00018), distorted molecules. Atoms in the order of the SMILES, hydrogens last

**CSCC(=N)c1ccc(Cl)cc1**

Energy above the relaxed shape: 0.3395 hartree

Positions:
C1 1.159 6.856 0.138
S2 -0.886 6.061 2.836
C3 -0.252 2.830 2.553
C4 -1.702 0.917 0.426
N5 -3.514 2.044 -0.977
C6 -0.513 -1.761 -0.199
C7 1.093 -2.562 1.273
C8 1.943 -5.244 1.069
C9 0.974 -6.215 -1.134
Cl10 2.269 -9.486 -2.154
C11 -0.485 -5.027 -3.071
C12 -1.674 -2.488 -2.323
H13 0.593 8.909 0.097
H14 2.591 7.046 -0.002
H15 -0.111 6.216 -1.864
H16 1.815 2.632 2.094
H17 -0.574 1.891 4.131
H18 -3.324 4.103 -0.591
H19 1.927 -1.680 3.120
H20 3.027 -6.226 2.319
H21 -1.117 -6.262 -4.532
H22 -3.050 -1.994 -3.609

Forces:
C1 -0.6611 -0.0094 -0.0094
S2 0.0242 -0.0047 -0.0250
C3 0.0301 -0.0335 -0.0926
C4 -0.0134 0.0905 -0.0166
N5 0.0631 -0.0001 0.0356
C6 -0.1738 0.1979 -0.0578
C7 0.1727 -0.1340 0.1726
C8 -0.0566 0.0755 -0.0583
C9 0.0261 -0.0435 -0.0429
Cl10 -0.0192 0.0389 0.0160
C11 -0.0274 0.0382 0.0625
C12 0.0753 -0.1696 -0.0562
H13 0.0007 -0.0097 -0.0057
H14 0.5811 0.0329 -0.0371
H15 0.0513 0.0104 0.0583
H16 -0.0192 0.0008 0.0080
H17 -0.0129 -0.0380 0.0818
H18 -0.0154 -0.0530 0.0022
H19 -0.0263 -0.0053 -0.0428
H20 0.0291 -0.0208 0.0310
H21 -0.0020 0.0023 -0.0145
H22 -0.0266 0.0342 -0.0092

**OC[C@H]1CC=CCC1**

Energy above the relaxed shape: 0.0115 hartree

Positions:
O1 -1.618 -4.837 -2.449
C2 0.602 -3.743 -1.487
C3 -0.017 -1.290 -0.016
C4 2.412 -0.210 1.287
C5 1.916 2.423 2.333
C6 0.005 3.849 1.749
C7 -2.054 2.965 -0.078
C8 -1.232 0.671 -1.585
H9 -2.626 -5.432 -1.099
H10 1.584 -4.958 -0.194
H11 1.701 -3.211 -3.070
H12 -1.336 -1.769 1.600
H13 2.992 -1.476 2.746
H14 3.880 -0.210 -0.232
H15 3.369 3.106 3.619
H16 -0.263 5.644 2.616
H17 -3.817 2.553 1.007
H18 -2.575 4.548 -1.283
H19 -2.878 -0.004 -2.637
H20 0.191 1.303 -3.056

Forces:
O1 0.0031 -0.0050 -0.0170
C2 -0.0271 0.0294 0.0260
C3 0.0080 -0.0189 0.0380
C4 -0.0214 0.0085 -0.0352
C5 0.0483 -0.0301 0.0087
C6 -0.0451 0.0002 -0.0221
C7 -0.0009 0.0078 0.0214
C8 0.0015 0.0250 -0.0352
H9 -0.0061 -0.0035 0.0112
H10 0.0096 -0.0121 0.0013
H11 0.0160 -0.0008 -0.0163
H12 0.0090 0.0001 -0.0155
H13 0.0070 -0.0076 0.0111
H14 -0.0035 0.0047 0.0145
H15 -0.0034 0.0013 -0.0003
H16 0.0007 0.0120 0.0052
H17 0.0120 0.0001 -0.0048
H18 0.0012 -0.0005 -0.0050
H19 0.0045 -0.0055 0.0013
H20 -0.0134 -0.0051 0.0128

**NCB(O)O**

Energy above the relaxed shape: 0.0157 hartree

Positions:
N1 -1.203 1.360 -2.314
C2 -1.364 -0.594 -0.328
B3 1.138 -0.557 1.302
O4 1.231 -1.782 3.560
O5 3.202 0.674 0.398
H6 -2.316 1.069 -3.538
H7 -1.649 3.068 -1.584
H8 -3.062 -0.465 0.843
H9 -1.454 -2.436 -1.256
H10 2.878 -1.681 4.310
H11 2.753 1.384 -1.224

Forces:
N1 0.0967 0.0280 0.1134
C2 0.0021 0.0008 0.0010
B3 -0.0006 -0.0003 -0.0003
O4 0.0002 -0.0003 0.0003
O5 0.0000 -0.0002 0.0001
H6 -0.1010 -0.0288 -0.1154
H7 0.0026 0.0001 0.0014
H8 0.0002 0.0002 -0.0003
H9 -0.0002 0.0000 -0.0004
H10 0.0001 0.0001 0.0001
H11 -0.0001 0.0002 0.0001

**COc1ccc(/C=C/N(C)CCC(=O)O)cc1**

Energy above the relaxed shape: 0.3825 hartree

Positions:
C1 5.474 -5.184 8.861
O2 5.362 -2.803 7.785
C3 4.248 -2.239 5.587
C4 3.188 -4.081 4.166
C5 2.279 -3.486 1.797
C6 2.225 -1.119 1.346
C7 0.721 -0.548 -1.279
C8 0.440 1.781 -1.993
N9 -0.972 2.265 -4.553
C10 -1.206 0.291 -6.026
C11 -2.857 4.692 -4.440
C12 -5.119 4.192 -3.248
C13 -7.306 2.763 -4.843
O14 -6.786 3.130 -6.935
O15 -8.590 1.358 -3.713
C16 3.426 0.595 2.497
C17 4.491 0.368 4.919
H18 3.494 -5.851 9.288
H19 6.396 -5.248 10.658
H20 6.316 -6.958 7.498
H21 3.212 -6.119 4.924
H22 1.099 -4.803 1.055
H23 0.407 -1.997 -2.898
H24 0.660 3.285 -0.783
H25 0.280 -0.555 -6.330
H26 -2.781 -0.761 -5.770
H27 -2.076 1.349 -7.867
H28 -2.777 5.347 -6.269
H29 -1.852 6.337 -3.100
H30 -4.968 2.970 -1.374
H31 -6.012 5.720 -2.553
H32 -9.789 0.948 -4.733
H33 3.677 2.950 1.894
H34 5.316 1.676 5.726

Forces:
C1 -0.0328 -0.0728 -0.0410
O2 0.0310 0.0076 0.0395
C3 0.0317 0.0282 0.0360
C4 0.0082 -0.0629 0.0098
C5 0.0064 -0.0837 0.0889
C6 -0.1009 0.0217 -0.2044
C7 0.0464 -0.0478 0.0175
C8 -0.0799 0.0105 -0.0933
N9 0.0518 0.1423 0.1592
C10 -0.1726 0.1001 -0.0989
C11 0.1415 -0.0132 0.0368
C12 -0.0980 -0.1109 0.0779
C13 0.2388 0.1584 0.0182
O14 -0.0396 -0.0075 -0.1357
O15 -0.0462 -0.0834 0.1713
C16 0.0845 0.2112 0.0847
C17 -0.1050 -0.1848 -0.1227
H18 0.0150 0.0037 -0.0054
H19 0.0148 0.0125 0.0035
H20 -0.0157 0.0543 0.0330
H21 -0.0019 0.0375 -0.0148
H22 -0.0252 -0.0344 -0.0388
H23 0.0054 0.0128 0.0469
H24 0.0062 0.0385 0.0169
H25 0.1520 -0.0912 -0.0371
H26 -0.0476 -0.0575 0.0231
H27 0.0303 -0.0310 0.0178
H28 -0.0109 0.0159 -0.0409
H29 -0.0142 -0.0474 -0.0377
H30 0.0098 0.0230 -0.0351
H31 -0.0284 0.0636 0.0214
H32 -0.1199 -0.0591 -0.0859
H33 -0.0164 -0.0750 0.0028
H34 0.0815 0.1208 0.0864